# Bond dissociation enthalpies, computed (isolated molecules, 298.15 K, from a machine-learned potential, ±2 kJ/mol)

## COC(=O)C1CCCC1C(C)(C)C

bond,radicals formed,bond dissociation enthalpy (kJ/mol)
C-C,COC(=O)C1[CH]CCC1 + C[C](C)C,347
C-C,COC(=O)C1CCCC1[C](C)C + [CH3],361
C-O,[CH3] + CC(C)(C)C1CCCC1C([O])=O,364
C-C,CO[C]=O + CC(C)(C)C1[CH]CCC1,380
C-H,COC(=O)[C]1CCCC1C(C)(C)C + [H],381
C-H,COC(=O)C1CCC[C]1C(C)(C)C + [H],399
C-H,COC(=O)C1CC[CH]C1C(C)(C)C + [H],402
C-H,COC(=O)C1C[CH]CC1C(C)(C)C + [H],406
C-H,COC(=O)C1[CH]CCC1C(C)(C)C + [H],407
C-H,[CH2]OC(=O)C1CCCC1C(C)(C)C + [H],415
C-O,C[O] + CC(C)(C)C1CCCC1[C]=O,419
C-H,[CH2]C(C)(C)C1CCCC1C(=O)OC + [H],428

## COC(=O)C1CCCC1C(F)(F)F

bond,radicals formed,bond dissociation enthalpy (kJ/mol)
C-O,[CH3] + [O]C(=O)C1CCCC1C(F)(F)F,369
C-C,CO[C]=O + FC(F)(F)C1[CH]CCC1,381
C-H,COC(=O)[C]1CCCC1C(F)(F)F + [H],387
C-H,COC(=O)C1C[CH]CC1C(F)(F)F + [H],409
C-H,COC(=O)C1[CH]CCC1C(F)(F)F + [H],409
C-H,COC(=O)C1CC[CH]C1C(F)(F)F + [H],410
C-C,COC(=O)C1[CH]CCC1 + F[C](F)F,413
C-H,COC(=O)C1CCC[C]1C(F)(F)F + [H],414
C-H,[CH2]OC(=O)C1CCCC1C(F)(F)F + [H],417
C-O,C[O] + O=[C]C1CCCC1C(F)(F)F,422
C-F,COC(=O)C1CCCC1[C](F)F + [F],536

## COC(=O)C1CCCC1C(N)=O

bond,radicals formed,bond dissociation enthalpy (kJ/mol)
C-C,COC(=O)C1[CH]CCC1 + N[C]=O,364
C-H,COC(=O)[C]1CCCC1C(N)=O + [H],368
C-O,[CH3] + NC(=O)C1CCCC1C([O])=O,372
C-H,COC(=O)C1CCC[C]1C(N)=O + [H],391
C-C,CO[C]=O + NC(=O)C1[CH]CCC1,391
C-H,COC(=O)C1[CH]CCC1C(N)=O + [H],407
C-H,COC(=O)C1CC[CH]C1C(N)=O + [H],410
C-H,[CH2]OC(=O)C1CCCC1C(N)=O + [H],417
C-H,COC(=O)C1C[CH]CC1C(N)=O + [H],419
C-N,COC(=O)C1CCCC1[C]=O + [NH2],423
C-O,C[O] + NC(=O)C1CCCC1[C]=O,424
N-H,COC(=O)C1CCCC1C([NH])=O + [H],479

## COC(=O)C1CCCC1CN

bond,radicals formed,bond dissociation enthalpy (kJ/mol)
C-C,COC(=O)C1[CH]CCC1 + [CH2]N,337
C-N,[CH2]C1CCCC1C(=O)OC + [NH2],363
C-O,[CH3] + NCC1CCCC1C([O])=O,365
C-H,COC(=O)[C]1CCCC1CN + [H],379
C-H,COC(=O)C1CCCC1[CH]N + [H],383
C-C,CO[C]=O + NCC1[CH]CCC1,385
C-H,COC(=O)C1CCC[C]1CN + [H],402
C-H,COC(=O)C1C[CH]CC1CN + [H],403
C-H,COC(=O)C1CC[CH]C1CN + [H],404
C-H,COC(=O)C1[CH]CCC1CN + [H],405
C-H,[CH2]OC(=O)C1CCCC1CN + [H],419
C-O,C[O] + NCC1CCCC1[C]=O,420
N-H,COC(=O)C1CCCC1C[NH] + [H],420